Bond dissociation enthalpies (calculated, isolated molecules, 298.15 K, ±1.9 kJ/mol):

**Oc1cnc(C2CC2)nc1**

bond	radicals formed	bond dissociation enthalpy (kJ/mol)
O-H	[O]c1cnc(C2CC2)nc1 + hydrogen atom ([H])	361
C-H	Oc1cnc([C]2CC2)nc1 + hydrogen atom ([H])	429
C-H	Oc1[c]nc(C2CC2)nc1 + hydrogen atom ([H])	439
C-H	Oc1cnc(C2[CH]C2)nc1 + hydrogen atom ([H])	456
C-O	hydroxyl radical ([OH]) + [c]1cnc(C2CC2)nc1	464
C-C	Oc1cn[c]nc1 + [CH]1CC1	477

**Oc1cnc(F)nc1**

bond	radicals formed	bond dissociation enthalpy (kJ/mol)
O-H	[O]c1cnc(F)nc1 + hydrogen atom ([H])	373
C-H	Oc1[c]nc(F)nc1 + hydrogen atom ([H])	448
C-O	hydroxyl radical ([OH]) + Fc1nc[c]cn1	467
C-F	Oc1cn[c]nc1 + fluorine atom ([F])	540

**Oc1ncc(S)cn1**

bond	radicals formed	bond dissociation enthalpy (kJ/mol)
S-H	Oc1ncc([S])cn1 + hydrogen atom ([H])	332
C-S	Oc1nc[c]cn1 + sulfanyl radical ([SH])	375
O-H	[O]c1ncc(S)cn1 + hydrogen atom ([H])	409
C-H	Oc1n[c]c(S)cn1 + hydrogen atom ([H])	451
C-O	hydroxyl radical ([OH]) + Sc1cn[c]nc1	496